Vibrations (computed, isolated molecules, harmonic)

C/N=C(/CC(C)(C)C)P(C)C, C9H20NP:

Harmonic vibrations (cm^-1): 28, 51, 98, 125, 169, 192, 198, 222, 237, 242, 258, 267, 276, 285, 298, 313, 316, 374, 390, 422, 446, 499, 578, 679, 702, 724, 760, 838, 882, 894, 913, 932, 951, 954, 962, 971, 1008, 1048, 1080, 1098, 1110, 1181, 1218, 1239, 1276, 1316, 1321, 1332, 1349, 1400, 1405, 1430, 1432, 1467, 1468, 1476, 1480, 1486, 1487, 1489, 1492, 1493, 1510, 1516, 1517, 1522, 1649, 2997, 3020, 3023, 3031, 3035, 3037, 3047, 3084, 3095, 3097, 3099, 3100, 3103, 3106, 3111, 3115, 3117, 3125, 3150, 3151
Zero-point energy: 726 kJ/mol
Entropy at 298.15 K (vibrations below 60 cm^-1 counted as 60): 496.3 J/(mol K)
Rotational constants (GHz): 1.350, 0.661, 0.517

C=C(C)C(=N)C[SiH3], C5H11NSi:

Harmonic vibrations (cm^-1): 56, 64, 115, 154, 188, 304, 358, 404, 464, 511, 528, 595, 629, 698, 755, 813, 866, 923, 929, 943, 952, 965, 969, 1017, 1065, 1074, 1150, 1190, 1268, 1408, 1437, 1444, 1470, 1478, 1500, 1636, 1685, 2252, 2259, 2266, 3051, 3052, 3108, 3124, 3138, 3160, 3247, 3445
Zero-point energy: 383 kJ/mol
Entropy at 298.15 K (vibrations below 60 cm^-1 counted as 60): 392.5 J/(mol K)
Rotational constants (GHz): 3.478, 1.368, 1.116

CC(C)(C)c1cc2c(cn1)CC[C@@H]2OC(F)(F)F, C13H16F3NO:

Harmonic vibrations (cm^-1): 20, 32, 52, 70, 89, 140, 163, 185, 207, 227, 257, 276, 294, 327, 330, 332, 344, 388, 412, 430, 464, 487, 494, 523, 571, 576, 631, 648, 677, 695, 721, 781, 804, 841, 882, 892, 905, 920, 948, 950, 957, 965, 976, 1012, 1050, 1053, 1072, 1092, 1116, 1177, 1183, 1187, 1216, 1238, 1247, 1252, 1266, 1274, 1297, 1315, 1317, 1324, 1327, 1349, 1392, 1398, 1409, 1421, 1433, 1483, 1491, 1496, 1497, 1505, 1506, 1513, 1516, 1533, 1616, 1656, 3027, 3028, 3032, 3045, 3056, 3070, 3100, 3102, 3104, 3106, 3110, 3129, 3133, 3139, 3159, 3219
Zero-point energy: 722 kJ/mol
Entropy at 298.15 K (vibrations below 60 cm^-1 counted as 60): 542.5 J/(mol K)
Rotational constants (GHz): 0.711, 0.233, 0.190